Distorted molecules: computed positions (nm) and forces (kJ/mol/nm, ±9); atoms in the order of the SMILES, hydrogens last

C(=C/C1CC1)/C=C/c1ccco1:

Energy above the relaxed shape: 754.1 kJ/mol

Positions:
C1 0.0697 -0.0747 -0.1665
C2 -0.0216 -0.1048 -0.2354
C3 -0.1817 -0.0968 -0.2107
C4 -0.2729 -0.2082 -0.2371
C5 -0.2211 -0.1753 -0.1027
C6 0.0579 0.0085 -0.0546
C7 0.1732 0.0554 0.0311
C8 0.1452 0.1414 0.1535
C9 0.2498 0.1678 0.2309
C10 0.1945 0.2407 0.3455
C11 0.0474 0.2315 0.3276
O12 0.0392 0.1498 0.2037
H13 0.1708 -0.0954 -0.1925
H14 0.0056 -0.1644 -0.3151
H15 -0.2027 0.0057 -0.2218
H16 -0.3540 -0.1783 -0.2693
H17 -0.2162 -0.2864 -0.2772
H18 -0.1746 -0.2417 -0.0313
H19 -0.2976 -0.1474 -0.0374
H20 -0.0327 0.0348 0.0095
H21 0.2652 0.0502 -0.0095
H22 0.3566 0.1804 0.2219
H23 0.2181 0.2971 0.4363
H24 -0.0257 0.2421 0.3706

Forces:
C1 8643 4258 6994
C2 -11900 -4483 -7128
C3 6079 2167 -1087
C4 8054 -2392 2048
C5 -2692 -1579 3752
C6 2979 3009 7171
C7 -7718 -5 -1756
C8 9235 -4925 -6466
C9 2400 4003 4047
C10 -5574 -467 -329
C11 17768 -3744 -9434
O12 -10281 3056 5185
H13 672 -322 -331
H14 9 -1152 -2059
H15 -1178 923 98
H16 -7808 1906 -2671
H17 -143 -1251 -1120
H18 1440 -445 -1107
H19 -1427 1526 605
H20 486 -712 -1771
H21 3152 -169 -725
H22 -89 -703 -936
H23 1031 -486 -645
H24 -13138 1987 7665

Bond to hydrogen, length, relaxed length, force on H away from its neighbour:
C1–H13 0.1064 0.1083 782
C2–H14 0.1032 0.1084 2258
C3–H15 0.1052 0.1083 1124
C4–H16 0.0922 0.1079 8415
C4–H17 0.1046 0.1081 1287
C5–H18 0.1080 0.1080 162
C5–H19 0.1044 0.1080 1832
C6–H20 0.1141 0.1082 -1546
C7–H21 0.1007 0.1083 3181
C9–H22 0.1079 0.1076 -92
C10–H23 0.1095 0.1075 -563
C11–H24 0.0855 0.1074 15339

CP(C)[C@@H](C=O)COc1ccccc1:

Energy above the relaxed shape: 53.4 kJ/mol

Positions:
C1 -0.1950 0.1388 0.1415
P2 -0.1430 0.2084 -0.0219
C3 -0.1549 0.3911 0.0180
C4 0.0439 0.1886 -0.0130
C5 0.0946 0.2140 0.1237
O6 0.1191 0.3180 0.1717
C7 0.0881 0.0581 -0.0747
O8 0.0256 -0.0417 -0.0006
C9 0.0478 -0.1761 -0.0393
C10 -0.0104 -0.2673 0.0423
C11 0.0106 -0.4032 0.0146
C12 0.0917 -0.4419 -0.1000
C13 0.1504 -0.3440 -0.1748
C14 0.1265 -0.2061 -0.1444
H15 -0.1527 0.1924 0.2262
H16 -0.3059 0.1550 0.1445
H17 -0.1742 0.0360 0.1463
H18 -0.2623 0.4155 0.0298
H19 -0.1202 0.4496 -0.0676
H20 -0.0981 0.4124 0.1062
H21 0.0811 0.2715 -0.0742
H22 0.1050 0.1171 0.1863
H23 0.1928 0.0465 -0.0748
H24 0.0554 0.0556 -0.1808
H25 -0.0678 -0.2381 0.1263
H26 -0.0364 -0.4803 0.0773
H27 0.1033 -0.5465 -0.1190
H28 0.2079 -0.3707 -0.2606
H29 0.1758 -0.1331 -0.2075

Forces:
C1 -1378 1796 -336
P2 115 271 242
C3 -828 -742 -798
C4 -8 1011 -779
C5 -371 -4338 184
O6 608 2967 1036
C7 -1372 453 -774
O8 -268 -1795 80
C9 5 3554 596
C10 -52 -2865 122
C11 472 -8 -1008
C12 -1413 427 2256
C13 -570 1196 138
C14 1356 -1809 -1686
H15 105 -44 40
H16 827 -259 80
H17 266 -1286 65
H18 539 -152 168
H19 144 -103 158
H20 222 366 488
H21 -54 -46 -132
H22 -65 943 -581
H23 1455 -112 197
H24 31 21 416
H25 -416 346 530
H26 306 427 -349
H27 173 -293 -224
H28 392 14 -349
H29 -219 62 221

Bond to hydrogen, length, relaxed length, force on H away from its neighbour:
C1–H15 0.1088 0.1090 50
C1–H16 0.1121 0.1090 -853
C1–H17 0.1050 0.1088 1315
C3–H18 0.1108 0.1090 -538
C3–H19 0.1093 0.1088 -133
C3–H20 0.1070 0.1090 593
C4–H21 0.1096 0.1093 21
C5–H22 0.1158 0.1103 -1109
C7–H23 0.1053 0.1096 1458
C7–H24 0.1111 0.1093 -407
C10–H25 0.1058 0.1081 742
C11–H26 0.1099 0.1081 -629
C12–H27 0.1069 0.1080 345
C13–H28 0.1067 0.1080 488
C14–H29 0.1084 0.1079 -187

C=C/C(=C\COC)C1CC1:

Energy above the relaxed shape: 27.2 kJ/mol

Positions:
C1 0.2432 0.0880 0.0901
C2 0.1530 0.0085 0.0211
C3 0.0097 0.0323 0.0016
C4 -0.0679 -0.0482 -0.0734
C5 -0.0260 -0.1694 -0.1510
O6 -0.0838 -0.2880 -0.0986
C7 -0.0244 -0.3262 0.0236
C8 -0.0480 0.1504 0.0719
C9 -0.1695 0.2217 0.0208
C10 -0.0347 0.2875 0.0109
H11 0.3392 0.0655 0.1012
H12 0.1996 0.1822 0.1328
H13 0.1946 -0.0820 -0.0211
H14 -0.1741 -0.0269 -0.0779
H15 -0.0636 -0.1621 -0.2530
H16 0.0827 -0.1799 -0.1561
H17 0.0822 -0.3475 0.0102
H18 -0.0352 -0.2487 0.1000
H19 -0.0749 -0.4165 0.0566
H20 -0.0371 0.1473 0.1796
H21 -0.2393 0.2598 0.0938
H22 -0.2142 0.1867 -0.0709
H23 -0.0131 0.3707 0.0761
H24 0.0104 0.2927 -0.0871

Forces:
C1 -6402 1054 -1008
C2 1767 658 827
C3 250 221 194
C4 11 -56 -20
C5 -13 -27 -35
O6 11 15 7
C7 -7 30 7
C8 0 -17 10
C9 -7 -3 10
C10 6 15 -30
H11 3596 -895 386
H12 850 -892 -298
H13 -94 -98 -83
H14 21 5 8
H15 13 9 18
H16 -14 3 4
H17 6 -1 0
H18 0 -14 -18
H19 -4 -12 7
H20 4 -4 9
H21 2 1 -4
H22 -4 3 -3
H23 7 6 7
H24 1 0 8

Bond to hydrogen, length, relaxed length, force on H away from its neighbour:
C1–H11 0.0992 0.1079 3725
C1–H12 0.1122 0.1079 -1192
C2–H13 0.1082 0.1082 78
C4–H14 0.1084 0.1084 -20
C5–H15 0.1090 0.1090 -21
C5–H16 0.1093 0.1093 -14
C7–H17 0.1095 0.1095 6
C7–H18 0.1094 0.1094 -22
C7–H19 0.1086 0.1086 14
C8–H20 0.1083 0.1083 9
C9–H21 0.1079 0.1079 -4
C9–H22 0.1079 0.1079 3
C10–H23 0.1079 0.1079 10
C10–H24 0.1080 0.1080 -7

COC/C=C/N(C)CCN:

Energy above the relaxed shape: 607.0 kJ/mol

Positions:
C1 -0.2717 0.2122 -0.1033
O2 -0.2259 0.1467 -0.2265
C3 -0.1989 0.0268 -0.1579
C4 -0.0594 0.0348 -0.1206
C5 -0.0279 0.0124 0.0119
N6 0.0915 0.0312 0.0665
C7 0.2052 0.0556 -0.0260
C8 0.1146 -0.0355 0.1736
C9 0.1665 -0.1838 0.1485
N10 0.0710 -0.2592 0.0890
H11 -0.3414 0.1848 -0.0459
H12 -0.1855 0.2586 -0.0592
H13 -0.3441 0.3233 -0.1484
H14 -0.2629 -0.0267 -0.0820
H15 -0.1828 -0.0393 -0.2611
H16 0.0065 0.0520 -0.2000
H17 -0.0988 -0.0132 0.0864
H18 0.3019 0.0616 0.0539
H19 0.1984 0.1566 -0.0943
H20 0.2277 -0.0290 -0.0843
H21 0.0480 -0.0271 0.2606
H22 0.1984 0.0071 0.2472
H23 0.2757 -0.1814 0.1107
H24 0.1800 -0.2320 0.2550
H25 0.1006 -0.3626 0.0987
H26 0.0411 -0.2235 0.0088

Forces:
C1 3021 8952 -7629
O2 -3379 735 3760
C3 2354 -4545 -5477
C4 -114 -1177 4167
C5 -1148 1197 -3326
N6 1116 4112 -5393
C7 2024 2894 2670
C8 5183 -3945 8380
C9 2636 1697 4783
N10 470 -5302 2994
H11 -4810 -3681 4018
H12 104 -94 667
H13 2158 -2681 1071
H14 -4 1160 -984
H15 -1224 262 2473
H16 1085 397 -559
H17 -1029 -189 155
H18 -2359 277 -2337
H19 -126 -2504 1882
H20 -6 -1000 -1080
H21 -1298 -550 -1069
H22 -536 -202 -2002
H23 -1469 72 -133
H24 46 1080 -1508
H25 -1245 2285 -1197
H26 -1450 746 -4329

Bond to hydrogen, length, relaxed length, force on H away from its neighbour:
C1–H11 0.0944 0.1096 7066
C1–H12 0.1074 0.1093 317
C1–H13 0.1401 0.1087 -3587
C3–H14 0.1128 0.1098 -1210
C3–H15 0.1236 0.1089 -2364
C4–H16 0.1046 0.1082 1173
C5–H17 0.1060 0.1084 843
C7–H18 0.1256 0.1088 -3290
C7–H19 0.1221 0.1090 -3117
C7–H20 0.1052 0.1097 1402
C8–H21 0.1099 0.1089 -102
C8–H22 0.1194 0.1092 -1682
C9–H23 0.1156 0.1097 -1343
C9–H24 0.1177 0.1091 -1802
N10–H25 0.1080 0.1010 -2637
N10–H26 0.0927 0.1013 4498